**Enthalpies of isomers of C13H17NO2, calculated (isolated molecules, 298.15 K, from a machine-learned potential, ±0.7 kcal/mol)**

isomer,ΔH relative to the lowest isomer listed (kcal/mol)
C[C@H]1CC[C@H](Oc2ccccc2)[C@@H]1/C=N\O,48.6
CC(=O)NCC[C@H](C=O)Cc1ccccc1,0.0